Electron affinities of radicals (computed, isolated molecules, 298.15 K, ±2 kJ/mol)

radical,anion,electron affinity (kJ/mol)
CN(C)c1cccc([O])n1,CN(C)c1cccc([O-])n1,236.0
[CH2]C(=O)c1csc(CC)n1,[CH2-]C(=O)c1csc(CC)n1,195.3
[O]C(=O)c1cc(C(F)(F)F)ccn1,O=C([O-])c1cc(C(F)(F)F)ccn1,374.0
O=C([CH]O)C(O)Br,O=C([CH-]O)C(O)Br,229.3
O=C(CO)[C](O)Br,O=C(CO)[C-](O)Br,202.1
[C]#Cc1ccc2c(Cl)c[nH]c2c1,[C-]#Cc1ccc2c(Cl)c[nH]c2c1,303.3
C#Cc1ccc2c(c1)[N]C=C2Cl,C#Cc1ccc2c(Cl)c[n-]c2c1,274.6